## Reaction enthalpies from bond strengths (calculated, isolated molecules, 298.15 K, bond dissociation enthalpies in kcal/mol, machine-learned potential, ±0.6 kcal/mol)

CC(=O)OC1CC([N+](=O)[O-])CCC1O + hydrogen, [H][H] -> O=[N+]([O-])C1CCC(O)C(O)C1 + acetaldehyde, CC=O
Broken: O-C in CC(=O)OC1CC([N+](=O)[O-])CCC1O 100.8, H-H in hydrogen, [H][H] 104.1
Formed: O-H in O=[N+]([O-])C1CCC(O)C(O)C1 107.2, C-H in acetaldehyde, CC=O 89.1
ΔH = 204.9 - 196.3 = 8.6 kcal/mol

COC(=O)c1cc(CC(=O)O)[nH]n1 + methane, C -> acetic acid, CC(=O)O + COC(=O)c1cc(C)[nH]n1
Broken: C-C in COC(=O)c1cc(CC(=O)O)[nH]n1 81.3, C-H in methane, C 104.7
Formed: C-C in acetic acid, CC(=O)O 93.8, C-H in COC(=O)c1cc(C)[nH]n1 90.3
ΔH = 186.0 - 184.1 = 1.9 kcal/mol

CC(=O)OCS(N)(=O)=O + methane, C -> CNS(=O)(=O)COC(C)=O + hydrogen, [H][H]
Broken: N-H in CC(=O)OCS(N)(=O)=O 108.3, C-H in methane, C 104.7
Formed: N-C in CNS(=O)(=O)COC(C)=O 90.2, H-H in hydrogen, [H][H] 104.1
ΔH = 213.0 - 194.3 = 18.7 kcal/mol

NNC1CCC1Cl + methane, C -> CNC1CCC1Cl + ammonia, N
Broken: N-N in NNC1CCC1Cl 65.0, C-H in methane, C 104.7
Formed: N-C in CNC1CCC1Cl 81.9, N-H in ammonia, N 107.2
ΔH = 169.7 - 189.1 = -19.4 kcal/mol

CC(=O)NCOC(=O)C(N)C=O + methane, C -> CC(=O)C(N)C=O + CC(=O)NCO
Broken: C-O in CC(=O)NCOC(=O)C(N)C=O 101.5, C-H in methane, C 104.7
Formed: C-C in CC(=O)C(N)C=O 85.8, O-H in CC(=O)NCO 107.7
ΔH = 206.2 - 193.5 = 12.7 kcal/mol